**Computed bonds broken and formed (isolated molecules, 298.15 K, bond dissociation enthalpies in kcal/mol, from a machine-learned potential, ±0.5 kcal/mol)**

O=Cc1cc(Br)ccn1 + C (methane) -> CC=O (acetaldehyde) + Brc1ccncc1: ΔH 6.4 kcal/mol
  broken: C-C in O=Cc1cc(Br)ccn1 93.6, C-H in C (methane) 104.7
  formed: C-C in CC=O (acetaldehyde) 84.4, C-H in Brc1ccncc1 107.5

CSC1CCCCC1CO + BrBr (bromine) -> OCBr + CSC1CCCCC1Br: ΔH -7.3 kcal/mol
  broken: C-C in CSC1CCCCC1CO 86.7, Br-Br in BrBr (bromine) 46.0
  formed: C-Br in OCBr 68.7, C-Br in CSC1CCCCC1Br 71.3